Vibrations of C/N=C(\CC(F)F)N(C)C, C6H12F2N2, computed (isolated molecules, harmonic)

Frequencies (harmonic, cm-1): 50, 65, 86, 117, 131, 161, 197, 224, 250, 306, 345, 395, 420, 468, 520, 556, 587, 671, 789, 902, 954, 1049, 1081, 1086, 1103, 1111, 1125, 1152, 1156, 1176, 1212, 1257, 1293, 1319, 1396, 1408, 1436, 1442, 1446, 1479, 1483, 1491, 1505, 1506, 1517, 1529, 1534, 1700, 2989, 3010, 3012, 3077, 3091, 3101, 3103, 3111, 3125, 3140, 3153, 3164
Zero-point energy: 5.037 eV
Entropy at 298.15 K (vibrations below 60 cm^-1 counted as 60): 445.1 J/(mol K)
Rotational constants (GHz): 1.622, 0.971, 0.719